## Calculated conformers of C=CCC[C@H](C#N)CC (gas phase, atoms numbered as in the SMILES, hydrogens last, ±0.4 kJ/mol)

conformer: shape | relative energy (kJ/mol)
- 1: C1-C2-C3-C4 116°; C2-C3-C4-C5 -62°; C3-C4-C5-C6 -58°; C4-C5-C8-C9 -177° | 0.0
- 2: C1-C2-C3-C4 -118°; C2-C3-C4-C5 -177°; C3-C4-C5-C6 -60°; C4-C5-C8-C9 -177° | 3.1
- 3: C1-C2-C3-C4 115°; C2-C3-C4-C5 -63°; C3-C4-C5-C6 -57°; C4-C5-C8-C9 -65° | 3.7
- 4: C1-C2-C3-C4 -119°; C2-C3-C4-C5 59°; C3-C4-C5-C6 -173°; C4-C5-C8-C9 -178° | 3.9
- 5: C1-C2-C3-C4 -107°; C2-C3-C4-C5 -59°; C3-C4-C5-C6 -56°; C4-C5-C8-C9 -177° | 4.2